Conformers, calculated (isolated molecules, atoms numbered as in the SMILES, hydrogens last, machine-learned potential, ±0.4 kJ/mol):

**FC(F)(F)C/N=C/[SiH3]**

conformer: shape | relative energy (kJ/mol)
1: F1-C2-C5-N6 180°; C2-C5-N6-C7 125° | 0.00
2: F1-C2-C5-N6 61°; C2-C5-N6-C7 -122° | 0.07

**CN(CC(=O)O)C(=O)CCl**

1: C1-N2-C3-C4 79°; N2-C3-C4-O5 -3°; C3-C4-O6-H16 -180°; C1-N2-C7-O8 -166°; N2-C7-C9-Cl10 67° | 0.00
2: C1-N2-C3-C4 96°; N2-C3-C4-O5 -114°; C3-C4-O6-H16 -1°; C1-N2-C7-O8 -171°; N2-C7-C9-Cl10 62°; hydrogen bond O6-H···O8 1.78 Å | 1.46
3: C1-N2-C3-C4 -79°; N2-C3-C4-O5 5°; C3-C4-O6-H16 180°; C1-N2-C7-O8 167°; N2-C7-C9-Cl10 75° | 3.08
4: C1-N2-C3-C4 -93°; N2-C3-C4-O5 115°; C3-C4-O6-H16 1°; C1-N2-C7-O8 169°; N2-C7-C9-Cl10 80°; hydrogen bond O6-H···O8 1.79 Å | 3.50

**C=CCC[C@@H](CO)[S@@](C)=O**

1: C1-C2-C3-C4 119°; C2-C3-C4-C5 -59°; C3-C4-C5-C6 171°; C4-C5-C6-O7 51°; C5-C6-O7-H21 61°; hydrogen bond O7-H···O10 1.94 Å | 0.00
2: C1-C2-C3-C4 -117°; C2-C3-C4-C5 177°; C3-C4-C5-C6 57°; C4-C5-C6-O7 47°; C5-C6-O7-H21 62°; hydrogen bond O7-H···O10 1.95 Å | 1.97
3: C1-C2-C3-C4 -118°; C2-C3-C4-C5 -176°; C3-C4-C5-C6 82°; C4-C5-C6-O7 -165°; C5-C6-O7-H21 -59°; hydrogen bond O7-H···O10 1.94 Å | 2.20
4: C1-C2-C3-C4 -8°; C2-C3-C4-C5 -70°; C3-C4-C5-C6 163°; C4-C5-C6-O7 49°; C5-C6-O7-H21 61°; hydrogen bond O7-H···O10 1.94 Å | 4.04
5: C1-C2-C3-C4 -127°; C2-C3-C4-C5 -94°; C3-C4-C5-C6 60°; C4-C5-C6-O7 51°; C5-C6-O7-H21 60°; hydrogen bond O7-H···O10 1.92 Å | 10.23

**CCCC(=O)c1cccc(SC)c1**

1: C1-C2-C3-C4 -178°; C2-C3-C4-O5 1°; C3-C4-C6-C7 1°; C9-C10-S11-C12 -179° | 0.00
2: C1-C2-C3-C4 72°; C2-C3-C4-O5 9°; C3-C4-C6-C7 0°; C9-C10-S11-C12 -177° | 0.41
3: C1-C2-C3-C4 -180°; C2-C3-C4-O5 0°; C3-C4-C6-C7 -178°; C9-C10-S11-C12 -53° | 6.49
4: C1-C2-C3-C4 -180°; C2-C3-C4-O5 2°; C3-C4-C6-C7 177°; C9-C10-S11-C12 116° | 6.79
5: C1-C2-C3-C4 -180°; C2-C3-C4-O5 -2°; C3-C4-C6-C7 -179°; C9-C10-S11-C12 80° | 6.87